# Vibrations, calculated (isolated molecules, harmonic)

## F[C@H]1O[C@H]1Cl, C2H2ClFO

Harmonic vibrations (cm^-1): 193, 354, 512, 580, 748, 851, 928, 1095, 1159, 1177, 1293, 1343, 1460, 3186, 3198
Zero-point energy: 108.1 kJ/mol
Entropy at 298.15 K (vibrations below 60 cm^-1 counted as 60): 296.5 J/(mol K)
Rotational constants (GHz): 7.822, 3.206, 2.543

## F[C@H]1O[C@@H]1Cl, C2H2ClFO

Harmonic vibrations (cm^-1): 243, 286, 402, 562, 823, 849, 969, 1072, 1150, 1178, 1278, 1325, 1468, 3200, 3201
Zero-point energy: 107.7 kJ/mol
Entropy at 298.15 K (vibrations below 60 cm^-1 counted as 60): 297.6 J/(mol K)
Rotational constants (GHz): 13.502, 2.222, 2.060